Conformers, calculated (gas phase, atoms numbered as in the SMILES, hydrogens last, from a machine-learned potential, ±0.4 kJ/mol)

CC(C)(C)[C@H](O)/C=C\Oc1ccccc1

conformer,shape,energy above the lowest (kJ/mol)
1,C1-C2-C5-O6 63°; C2-C5-O6-H26 -179°; C2-C5-C7-C8 -106°; C7-C8-O9-C10 -153°; C8-O9-C10-C11 -154°,0.0
2,C1-C2-C5-O6 -177°; C2-C5-O6-H26 -88°; C2-C5-C7-C8 97°; C7-C8-O9-C10 151°; C8-O9-C10-C11 -30°,1.9
3,C1-C2-C5-O6 -175°; C2-C5-O6-H26 66°; C2-C5-C7-C8 -99°; C7-C8-O9-C10 -151°; C8-O9-C10-C11 -152°,3.2

CC(C)(C)[C@H](O)/C=C/S(C)(=O)=O

conformer,shape,energy above the lowest (kJ/mol)
1,C1-C2-C5-O6 -179°; C2-C5-O6-H23 169°; C2-C5-C7-C8 112°; C7-C8-S9-C10 114°,0.0
2,C1-C2-C5-O6 -57°; C2-C5-O6-H23 -58°; C2-C5-C7-C8 126°; C7-C8-S9-C10 -115°,2.0
3,C1-C2-C5-O6 61°; C2-C5-O6-H23 -179°; C2-C5-C7-C8 -116°; C7-C8-S9-C10 -113°,3.4
4,C1-C2-C5-O6 -178°; C2-C5-O6-H23 178°; C2-C5-C7-C8 -115°; C7-C8-S9-C10 113°,4.1
5,C1-C2-C5-O6 63°; C2-C5-O6-H23 61°; C2-C5-C7-C8 -104°; C7-C8-S9-C10 111°,5.9

CC(C)(C)[C@H](O)/C=C/c1cccs1

conformer,shape,energy above the lowest (kJ/mol)
1,C1-C2-C5-O6 -176°; C2-C5-O6-H24 -175°; C2-C5-C7-C8 -117°; C7-C8-C9-C10 -179°,0.0
2,C1-C2-C5-O6 -62°; C2-C5-O6-H24 177°; C2-C5-C7-C8 106°; C7-C8-C9-C10 178°,1.8
3,C1-C2-C5-O6 65°; C2-C5-O6-H24 -69°; C2-C5-C7-C8 136°; C7-C8-C9-C10 -173°,5.6
4,C1-C2-C5-O6 61°; C2-C5-O6-H24 64°; C2-C5-C7-C8 119°; C7-C8-C9-C10 -4°,10.1
5,C1-C2-C5-O6 -174°; C2-C5-O6-H24 -84°; C2-C5-C7-C8 7°; C7-C8-C9-C10 177°,20.9

CC(C)(C)[C@H](O)/C=C\c1cccs1

conformer,shape,energy above the lowest (kJ/mol)
1,C1-C2-C5-O6 64°; C2-C5-O6-H24 -178°; C2-C5-C7-C8 -122°; C7-C8-C9-C10 37°,0.0
2,C1-C2-C5-O6 -59°; C2-C5-O6-H24 -174°; C2-C5-C7-C8 -117°; C7-C8-C9-C10 -49°,2.6
3,C1-C2-C5-O6 -58°; C2-C5-O6-H24 -175°; C2-C5-C7-C8 -111°; C7-C8-C9-C10 -50°,2.9
4,C1-C2-C5-O6 62°; C2-C5-O6-H24 62°; C2-C5-C7-C8 -104°; C7-C8-C9-C10 -52°,5.6

CC(C)(C)/C=C\[C@H](O)C#N

conformer,shape,energy above the lowest (kJ/mol)
1,C1-C2-C5-C6 -133°; C5-C6-C7-O8 -76°; C6-C7-O8-H23 -49°,0.0
2,C1-C2-C5-C6 18°; C5-C6-C7-O8 -164°; C6-C7-O8-H23 180°,0.0
3,C1-C2-C5-C6 -120°; C5-C6-C7-O8 -119°; C6-C7-O8-H23 50°,4.5
4,C1-C2-C5-C6 32°; C5-C6-C7-O8 46°; C6-C7-O8-H23 45°,11.9

CC(C)(C)/C=C\[C@H](O)C(C)(C)C

conformer,shape,energy above the lowest (kJ/mol)
1,C1-C2-C5-C6 177°; C5-C6-C7-O8 -109°; C6-C7-O8-H25 43°; C6-C7-C9-C10 59°,0.0
2,C1-C2-C5-C6 8°; C5-C6-C7-O8 -125°; C6-C7-O8-H25 49°; C6-C7-C9-C10 56°,1.8
3,C1-C2-C5-C6 -133°; C5-C6-C7-O8 -74°; C6-C7-O8-H25 -23°; C6-C7-C9-C10 64°,5.6
4,C1-C2-C5-C6 -113°; C5-C6-C7-O8 -129°; C6-C7-O8-H25 174°; C6-C7-C9-C10 175°,7.0